# Conformers (computed, gas phase, atoms numbered as in the SMILES, hydrogens last, ±0.1 kcal/mol)

## O=C(N[C@@H]1SCS[C@H]2SCN[C@@H]21)[C@@H]1CN[C@@H](C(=O)O)C1

conformer  shape                                                                                                                                                                                                                              relative energy (kcal/mol)
1          O1-C2-N3-C4 -12°; C2-N3-C4-S5 -96°; O1-C2-C13-C14 66°; N15-C16-C17-O18 15°; C16-C17-O19-H35 -178°; N3 on C4 axial; S9 on C8 equatorial; N11 on C12 equatorial; hydrogen bond N15-H···O18 2.20 Å                                    0.00
2          O1-C2-N3-C4 -12°; C2-N3-C4-S5 -162°; O1-C2-C13-C14 61°; N15-C16-C17-O18 16°; C16-C17-O19-H35 -178°; N3 on C4 axial; S9 on C8 equatorial; N11 on C12 equatorial; hydrogen bond N11-H···O1 2.00 Å; hydrogen bond N15-H···O18 2.20 Å  0.16
3          O1-C2-N3-C4 10°; C2-N3-C4-S5 51°; O1-C2-C13-C14 63°; N15-C16-C17-O18 16°; C16-C17-O19-H35 -178°; N3 on C4 axial; S9 on C8 equatorial; N11 on C12 equatorial; hydrogen bond N15-H···O18 2.20 Å                                      1.08
4          O1-C2-N3-C4 8°; C2-N3-C4-S5 -145°; O1-C2-C13-C14 16°; N15-C16-C17-O18 110°; C16-C17-O19-H35 177°; N3 on C4 axial; S9 on C8 equatorial; N11 on C12 equatorial                                                                       3.59
5          O1-C2-N3-C4 164°; C2-N3-C4-S5 -113°; O1-C2-C13-C14 21°; N15-C16-C17-O18 147°; C16-C17-O19-H35 4°; N3 on C4 axial; S9 on C8 equatorial; N11 on C12 equatorial; hydrogen bond O19-H···N15 2.13 Å                                     5.37

## C=CCC[C@@](O)(C#N)C(F)(F)F

conformer  shape                                                                                       relative energy (kcal/mol)
1          C1-C2-C3-C4 117°; C2-C3-C4-C5 176°; C3-C4-C5-O6 -63°; C4-C5-O6-H20 177°; C4-C5-C9-F10 56°   0.00
2          C1-C2-C3-C4 1°; C2-C3-C4-C5 179°; C3-C4-C5-O6 -63°; C4-C5-O6-H20 178°; C4-C5-C9-F10 175°    0.21
3          C1-C2-C3-C4 117°; C2-C3-C4-C5 171°; C3-C4-C5-O6 -179°; C4-C5-O6-H20 178°; C4-C5-C9-F10 49°  0.96
4          C1-C2-C3-C4 126°; C2-C3-C4-C5 -64°; C3-C4-C5-O6 -50°; C4-C5-O6-H20 178°; C4-C5-C9-F10 177°  1.34
5          C1-C2-C3-C4 117°; C2-C3-C4-C5 -173°; C3-C4-C5-O6 56°; C4-C5-O6-H20 173°; C4-C5-C9-F10 -56°  2.00

## COc1cncc(C(C)(C)C)c1

conformer  shape                              relative energy (kcal/mol)
1          C1-O2-C3-C4 -180°; C6-C7-C8-C9 0°  0.00
2          C1-O2-C3-C4 1°; C6-C7-C8-C9 0°     0.04